Electron affinities of radicals, calculated (gas phase, 298.15 K, from a machine-learned potential, ±0.6 kcal/mol)

radical	anion	electron affinity (kcal/mol)
CC(=O)OOC(=O)Cc1ccc([NH])cc1	CC(=O)OOC(=O)Cc1ccc([NH-])cc1	48.3
[NH]c1nc(=O)[nH]cc1-c1ccco1	[NH-]c1nc(=O)[nH]cc1-c1ccco1	71.9
NC1=NC(=O)[N]C=C1c1ccco1	Nc1nc(=O)[n-]cc1-c1ccco1	69.1
COC(=O)c1cnc([NH])nc1	COC(=O)c1cnc([NH-])nc1	70.7